**Enthalpies of homolysis, calculated (isolated molecules, 298.15 K, ±0.02 eV)**

c1ncc2c(n1)CC1CCOC1CC2:

bond: radicals formed | enthalpy of homolysis (eV)
C-H: [CH]1CC2OCCC2Cc2ncncc21 + hydrogen atom ([H]) | 3.850
C-H: c1ncc2c(n1)CC1CCO[C]1CC2 + hydrogen atom ([H]) | 3.997
C-H: [CH]1c2ncncc2CCC2OCCC12 + hydrogen atom ([H]) | 3.998
C-H: [CH]1CC2Cc3ncncc3CCC2O1 + hydrogen atom ([H]) | 4.078
C-H: c1ncc2c(n1)C[C]1CCOC1CC2 + hydrogen atom ([H]) | 4.185
C-H: [CH]1COC2CCc3cncnc3CC12 + hydrogen atom ([H]) | 4.286
C-H: [CH]1Cc2cncnc2CC2CCOC12 + hydrogen atom ([H]) | 4.328
C-H: [c]1ncnc2c1CCC1OCCC1C2 + hydrogen atom ([H]) | 4.629
C-H: [c]1ncc2c(n1)CC1CCOC1CC2 + hydrogen atom ([H]) | 4.720

O=[N+]([O-])OCCC1CCC1:

N-O: O=[N+][O-] + [O]CCC1CCC1 | 1.816
C-O: [O][N+](=O)[O-] + [CH2]CC1CCC1 | 3.634
C-C: [CH2]O[N+](=O)[O-] + [CH2]C1CCC1 | 3.896
C-C: [CH2]CO[N+](=O)[O-] + [CH]1CCC1 | 3.972
C-H: O=[N+]([O-])O[CH]CC1CCC1 + hydrogen atom ([H]) | 4.276
C-H: O=[N+]([O-])OCC[C]1CCC1 + hydrogen atom ([H]) | 4.290
C-H: O=[N+]([O-])OC[CH]C1CCC1 + hydrogen atom ([H]) | 4.296
C-H: O=[N+]([O-])OCCC1C[CH]C1 + hydrogen atom ([H]) | 4.345
C-H: O=[N+]([O-])OCCC1[CH]CC1 + hydrogen atom ([H]) | 4.363

Sc1nc(Cl)co1:

S-H: [S]c1nc(Cl)co1 + hydrogen atom ([H]) | 3.463
C-S: sulfanyl radical ([SH]) + Clc1co[c]n1 | 4.089
C-Cl: Sc1n[c]co1 + chlorine atom ([Cl]) | 4.343
C-H: Sc1nc(Cl)[c]o1 + hydrogen atom ([H]) | 5.359

CCC(N)(C#N)c1ccc(C)cc1:

C-C: ethyl radical ([CH2]C) + Cc1ccc([C](N)C#N)cc1 | 2.872
C-N: CC[C](C#N)c1ccc(C)cc1 + amino radical ([NH2]) | 2.976
C-C: CC[C](N)C#N + Cc1cc[c]cc1 | 3.779
C-H: [CH2]c1ccc(C(N)(C#N)CC)cc1 + hydrogen atom ([H]) | 3.908
C-C: methyl radical ([CH3]) + [CH2]C(N)(C#N)c1ccc(C)cc1 | 4.003
C-H: C[CH]C(N)(C#N)c1ccc(C)cc1 + hydrogen atom ([H]) | 4.341
C-H: [CH2]CC(N)(C#N)c1ccc(C)cc1 + hydrogen atom ([H]) | 4.405
C-C: CC[C](N)c1ccc(C)cc1 + [C]#N | 4.424
N-H: CCC([NH])(C#N)c1ccc(C)cc1 + hydrogen atom ([H]) | 4.467
C-C: CCC(N)(C#N)c1cc[c]cc1 + methyl radical ([CH3]) | 4.495
C-H: CCC(N)(C#N)c1c[c]c(C)cc1 + hydrogen atom ([H]) | 4.890
C-H: CCC(N)(C#N)c1[c]cc(C)cc1 + hydrogen atom ([H]) | 4.907